## Geometry (computed, gas phase, Å, at the energy minimum)

14
C4H5NO2S2
H -1.34 0.72 0.85
S -1.45 -1.42 -0.25
H 2.32 -0.86 -1.29
N -3.28 1.54 -1.50
C -2.13 0.14 0.38
O 0.84 1.04 0.78
C 1.68 0.27 0.40
H -2.87 -0.15 1.13
C -2.77 0.92 -0.66
C 1.49 -0.87 -0.58
S -0.02 -0.82 -1.55
H 1.55 -1.81 -0.03
H 3.02 1.01 1.48
O 2.95 0.29 0.84
SMILES: N#CCSSCC(=O)O

13
C4H5NOS2
H -2.35 1.10 1.77
H 2.61 0.95 -1.45
O 0.89 1.07 -2.50
H 0.18 -0.95 -1.09
C -1.57 0.36 1.63
C 1.60 0.56 -1.67
S 1.30 -0.19 0.93
H 1.90 -1.43 -0.95
N -2.27 -1.39 -0.18
C 1.18 -0.61 -0.83
C -1.98 -0.61 0.62
H -1.39 -0.15 2.57
S -0.08 1.29 1.14
SMILES: N#CCSSCC=O

24
C10H10ClNS2
Cl 3.64 -0.49 -0.77
H -1.38 2.84 -0.68
H 2.35 1.17 1.32
S 0.96 -0.15 2.67
C -1.06 -1.00 -0.88
C -1.64 -1.23 1.55
H -0.50 -0.69 -2.93
C -0.62 1.97 -3.08
H 3.64 -0.92 1.55
C -0.91 1.16 -1.92
C 2.86 -0.86 0.80
H -2.16 -0.67 2.33
H 2.38 -1.82 0.69
C -1.56 0.98 0.39
H 1.15 0.36 0.31
C -0.80 -0.23 -2.00
C -1.30 1.77 -0.73
N -0.40 2.62 -4.01
C -1.44 -0.40 0.32
H -0.96 -2.08 -0.93
H -2.20 -2.14 1.34
C 1.85 0.22 1.13
S -0.06 -1.85 2.23
H -1.85 1.45 1.32
SMILES: N#Cc1ccc(CSSCCCl)cc1

22
C9H9NOS2
C -2.52 -0.18 -0.17
C 0.99 0.39 1.13
H -1.51 -0.57 -0.07
H 1.53 -1.38 2.21
H 1.39 -1.76 -2.05
C 1.50 -1.71 0.09
S -1.48 2.59 0.20
H 0.73 0.62 -2.24
H -3.12 -0.85 -0.78
O -3.15 -0.05 1.07
S -2.45 1.38 -1.12
H 0.81 3.03 0.46
H 0.86 1.00 2.02
C 1.87 -3.09 0.20
C 0.76 0.97 -0.13
C 0.29 2.38 -0.24
C 0.91 0.18 -1.27
C 1.28 -1.15 -1.17
H -2.64 0.58 1.58
C 1.35 -0.93 1.24
N 2.18 -4.21 0.29
H 0.43 2.77 -1.25
SMILES: N#Cc1ccc(CSSCO)cc1